Calculated bond strengths of CC(C)COC(=O)NCC=O (gas phase, 298.15 K, ±2 kJ/mol):

bond	radicals formed	bond dissociation enthalpy (kJ/mol)
N-H	CC(C)COC(=O)[N]CC=O + [H]	461.9
C-N	CC(C)CO[C]=O + [NH]CC=O	426.4
C-H	[CH2]C(C)COC(=O)NCC=O + [H]	426.2
C-O	CC(C)C[O] + O=[C]NCC=O	417.4
C-H	CC(C)[CH]OC(=O)NCC=O + [H]	411.8
C-H	C[C](C)COC(=O)NCC=O + [H]	406.6
C-O	[CH2]C(C)C + [O]C(=O)NCC=O	379.9
C-H	CC(C)COC(=O)NC[C]=O + [H]	379.6
C-C	[CH3] + C[CH]COC(=O)NCC=O	373.7
C-N	CC(C)COC([NH])=O + [CH2]C=O	373.6
C-C	C[CH]C + [CH2]OC(=O)NCC=O	369.9
C-H	CC(C)COC(=O)N[CH]C=O + [H]	331.4
C-C	[CH2]NC(=O)OCC(C)C + [CH]=O	324.8